# Computed enthalpies of isomers of C10H16F3NO2S (gas phase, 298.15 K, ±3 kJ/mol)

isomer,enthalpy above the lowest of these (kJ/mol)
C=C[C@H]1C[C@H](O)C[C@H](OC(F)(F)F)N[C@H]1SC,142
CS[C@]1(C)NC[C@@H](CCO)[C@]1(F)C(F)(F)C=O,181
O=S(=O)(NC(F)(F)F)[C@H]1CC[C@H]2CCCC[C@@H]21,44
CN(C)[C@]12OCCC[C@@H]1SCO[C@H]2C(F)(F)F,199
CC(=O)N[C@]1(C)CSCCC[C@@H]1OC(F)(F)F,0
OCC[C@H]1C[C@H]2[C@H](CN[C@@H]2OC(F)(F)F)[C@@H]1S,83